Isomers of C9H15NO, computed (gas phase, 298.15 K, from a machine-learned potential, ±0.5 kcal/mol)

| isomer | relative enthalpy (kcal/mol) |
| --- | --- |
| C=C/C=C(/C(=O)CN)C(C)C | 12.2 |
| C=C/C=C(\CN)C(=O)C(C)C | 10.2 |
| COCc1ccc(C(C)C)[nH]1 | 0.0 |